# Conformers, computed (gas phase, atoms numbered as in the SMILES, hydrogens last, ±0.4 kJ/mol)

## C1CN[C@@H]2SOC[C@@H]2[C@@H](SC[C@]23CCN[C@@H]2NCC3)C1

conformer,shape,relative energy (kJ/mol)
1,C8-C9-S10-C11 69°; C9-S10-C11-C12 -171°; S10-C11-C12-C13 -73°,0.00
2,C8-C9-S10-C11 -167°; C9-S10-C11-C12 100°; S10-C11-C12-C13 53°,2.38
3,C8-C9-S10-C11 -161°; C9-S10-C11-C12 108°; S10-C11-C12-C13 -70°,10.49
4,C8-C9-S10-C11 66°; C9-S10-C11-C12 152°; S10-C11-C12-C13 -77°,11.11
5,C8-C9-S10-C11 -67°; C9-S10-C11-C12 -61°; S10-C11-C12-C13 -44°,14.10

## C1CN[C@@H]2SOC[C@@H]2[C@H](SC[C@]23CCN[C@H]2NCC3)C1

conformer,shape,relative energy (kJ/mol)
1,C8-C9-S10-C11 94°; C9-S10-C11-C12 -174°; S10-C11-C12-C13 -68°,0.00
2,C8-C9-S10-C11 173°; C9-S10-C11-C12 -169°; S10-C11-C12-C13 -59°,4.90
3,C8-C9-S10-C11 173°; C9-S10-C11-C12 -76°; S10-C11-C12-C13 -169°,6.33
4,C8-C9-S10-C11 161°; C9-S10-C11-C12 179°; S10-C11-C12-C13 -70°,10.05
5,C8-C9-S10-C11 167°; C9-S10-C11-C12 -88°; S10-C11-C12-C13 -62°,11.43

## C1CNC[C@@H](C[C@@H]2CCCC[C@@H]3CSCS[C@H]32)C1

conformer,shape,relative energy (kJ/mol)
1,C4-C5-C6-C7 -57°; C5-C6-C7-C8 -57°,0.00
2,C4-C5-C6-C7 -172°; C5-C6-C7-C8 -170°,1.67
3,C4-C5-C6-C7 -164°; C5-C6-C7-C8 52°,5.90
4,C4-C5-C6-C7 -137°; C5-C6-C7-C8 -63°,6.32
5,C4-C5-C6-C7 90°; C5-C6-C7-C8 -64°,7.49

## C1CNC[C@@H](C[C@@H]2CCCC[C@H]3CSCS[C@H]32)C1

conformer,shape,relative energy (kJ/mol)
1,C4-C5-C6-C7 -58°; C5-C6-C7-C8 -65°; C6 on C5 equatorial; C11 on C12 axial; C7 on C17 equatorial,0.00
2,C4-C5-C6-C7 -169°; C5-C6-C7-C8 -171°; C6 on C5 equatorial; C11 on C12 axial; C7 on C17 equatorial,1.18
3,C4-C5-C6-C7 -62°; C5-C6-C7-C8 -144°; C6 on C5 equatorial; C11 on C12 axial; C7 on C17 equatorial,11.04
4,C4-C5-C6-C7 66°; C5-C6-C7-C8 -147°; C6 on C5 equatorial; C11 on C12 axial; C7 on C17 equatorial,14.87
5,C4-C5-C6-C7 96°; C5-C6-C7-C8 -68°; C6 on C5 equatorial; C11 on C12 axial; C7 on C17 equatorial,14.99